Conformers (calculated, isolated molecules, atoms numbered as in the SMILES, hydrogens last, ±0.004 eV)

C1CN[C@H]2CCOCO[C@@H]2C1:

| conformer | shape | ΔE (eV) |
| --- | --- | --- |
| 1 | C5 on C4 equatorial; O9 on C10 equatorial | 0.000 |
| 2 | C5 on C4 equatorial; O9 on C10 equatorial | 0.150 |
| 3 | C5 on C4 equatorial; O9 on C10 equatorial | 0.275 |
| 4 | differs in other angles | 0.302 |

C1CN[C@H]2CCSC[C@H]2C1:

| conformer | shape | ΔE (eV) |
| --- | --- | --- |
| 1 | differs in other angles | 0.000 |
| 2 | differs in other angles | 0.104 |
| 3 | differs in other angles | 0.130 |
| 4 | differs in other angles | 0.167 |
| 5 | differs in other angles | 0.188 |

C1CN[C@H]2CCSC[C@@H]2C1:

| conformer | shape | ΔE (eV) |
| --- | --- | --- |
| 1 | C5 on C4 equatorial; C8 on C9 equatorial; N3 on C4 equatorial; C10 on C9 equatorial | 0.000 |
| 2 | differs in other angles | 0.236 |
| 3 | differs in other angles | 0.306 |

C1CN[C@H]2CN[C@H]2C1:

| conformer | shape | ΔE (eV) |
| --- | --- | --- |
| 1 | differs in other angles | 0.000 |
| 2 | differs in other angles | 0.080 |
| 3 | differs in other angles | 0.178 |
| 4 | differs in other angles | 0.213 |

C1CN[C@H]2CN[C@@H]2C1:

| conformer | shape | ΔE (eV) |
| --- | --- | --- |
| 1 | C5 on C4 equatorial; N6 on C7 equatorial | 0.000 |
| 2 | C5 on C4 equatorial; N6 on C7 equatorial | 0.120 |
| 3 | differs in other angles | 0.253 |

C1CN[C@H]2CNCC[C@@]23CCC[C@H]3SC1:

| conformer | shape | ΔE (eV) |
| --- | --- | --- |
| 1 | N3 on C4 equatorial; C10 on C9 axial; C13 on C9 equatorial | 0.000 |
| 2 | differs in other angles | 0.133 |
| 3 | differs in other angles | 0.184 |
| 4 | N3 on C4 equatorial; C10 on C9 axial; C13 on C9 equatorial | 0.269 |
| 5 | differs in other angles | 0.343 |